## Heats of reaction (computed, isolated molecules, 298.15 K, ±0.6 kcal/mol)

reaction	heat of reaction (kcal/mol)	Gibbs energy of reaction (kcal/mol)
NCSCBr + ammonia (N) ⇌ NCSCN + hydrogen bromide (Br)	3.1	4.1
NCSCBr + chlorine (ClCl) ⇌ NCSC(Cl)Br + hydrogen chloride (Cl)	-23.4	-22.6
NCSCBr + chlorine (ClCl) ⇌ NC(Cl)SCBr + hydrogen chloride (Cl)	-31.4	-30.6
NCSCBr + hydrogen peroxide (OO) ⇌ NCS(=O)CBr + water (O)	-50.2	-48.8
C=Cc1nc(F)c[nH]1 + water (O) ⇌ OCCc1nc(F)c[nH]1	-9.3	2.2
C=Cc1nc(F)c[nH]1 + hydrogen chloride (Cl) ⇌ Fc1c[nH]c(CCCl)n1	-13.4	-2.7
C=Cc1nc(F)c[nH]1 + bromine (BrBr) ⇌ Fc1c[nH]c(C(Br)CBr)n1	-24.7	-13.2
C=Cc1nc(F)c[nH]1 + nitric acid (O[N+](=O)[O-]) ⇌ C=Cc1nc(F)c([N+](=O)[O-])[nH]1 + water (O)	-26.2	-24.8
OCc1cnccn1 ⇌ O=Cc1cnccn1 + hydrogen ([H][H])	18.2	9.6
OCc1cnccn1 + chlorine (ClCl) ⇌ OCc1cncc(Cl)n1 + hydrogen chloride (Cl)	-29.5	-29.1
OCc1cnccn1 + chlorine (ClCl) ⇌ OC(Cl)c1cnccn1 + hydrogen chloride (Cl)	-32.8	-32.0
CC(=O)ON1CCOC(Br)C1 + ammonia (N) ⇌ CC(=O)ON1CCOC(N)C1 + hydrogen bromide (Br)	-1.8	-1.3
CC(=O)ON1CCOC(Br)C1 ⇌ CC(=O)ON1C=COCC1 + hydrogen bromide (Br)	15.8	4.5
CC(=O)ON1CCOC(Br)C1 + hydrogen chloride (Cl) ⇌ CC(=O)ON1CCOC(Cl)C1 + hydrogen bromide (Br)	1.7	1.5
CC(=O)ON1CCOC(Br)C1 + chlorine (ClCl) ⇌ CC(=O)ON1CCOC(Cl)(Br)C1 + hydrogen chloride (Cl)	-26.7	-25.9